Distorted molecules, computed positions (pm) and forces (nN, ±0.014). Atoms in the order of the SMILES, hydrogens last

COC(=O)C/C(=N\CSC)OC

Energy above the relaxed shape: 471 zJ

25
positions, forces
C 99.8 347.5 77.8 -0.090 0.021 0.009
O 138.0 213.0 109.0 0.052 -0.213 -0.031
C 97.9 122.2 19.2 -0.285 0.384 -0.052
O 38.5 148.8 -81.9 0.139 -0.078 0.001
C 141.8 -16.2 61.4 -0.645 -0.579 0.285
C 73.5 -120.9 -21.3 -6.103 -4.938 -1.048
N -66.5 -202.2 9.5 15.505 4.498 -11.717
C -105.5 -160.9 126.3 -5.409 -0.007 8.010
S -173.9 5.4 150.9 -0.151 0.789 -0.037
C -265.2 22.1 -3.4 -0.010 0.070 0.066
O 142.5 -142.8 -134.4 -1.733 0.100 2.118
C 82.1 -232.9 -227.0 -0.185 -0.271 -0.387
H 140.3 377.0 -18.5 0.020 0.001 -0.028
H -8.6 355.5 75.2 0.031 -0.009 0.001
H 140.9 408.5 157.3 0.005 -0.005 0.008
H 249.5 -23.0 46.4 0.021 -0.126 -0.080
H 121.0 -28.3 167.5 -0.034 -0.002 0.022
H -187.8 -231.7 129.8 -1.499 0.193 2.556
H -42.6 -178.4 214.0 0.319 0.146 0.105
H -335.3 -60.2 -15.4 0.009 -0.011 -0.010
H -320.4 115.6 3.1 0.015 -0.006 0.000
H -196.5 26.7 -87.6 -0.025 -0.038 -0.002
H 149.6 -236.5 -311.7 -0.008 -0.024 -0.017
H -15.7 -195.8 -256.9 0.032 0.064 0.094
H 70.3 -331.3 -182.4 0.026 0.038 0.129

O=C(O)CC(=O)CC(=O)Br

Energy above the relaxed shape: 1511 zJ

15
positions, forces
O 102.2 -15.2 -150.2 -7.743 2.364 -11.318
C 140.1 -67.1 -56.8 16.899 5.765 -7.608
O 282.7 -40.7 -38.9 3.339 -1.169 -7.769
C 93.2 -84.4 58.2 -16.254 19.002 7.821
C -84.2 -100.2 70.8 14.149 12.320 -11.911
O -122.8 -162.6 152.5 -7.268 -9.797 11.446
C -148.7 6.2 -12.5 -8.923 -1.022 3.960
C -129.3 147.9 24.3 12.611 7.759 -1.136
O -13.1 204.5 62.1 -12.117 -5.580 -2.302
Br -252.9 277.9 -96.2 1.432 -2.165 2.399
H 323.8 -15.3 -163.0 -3.065 -1.680 8.580
H 126.8 18.2 134.9 -1.974 -4.767 -4.047
H 105.9 -152.9 106.7 5.957 -21.682 14.784
H -160.2 -2.8 -118.3 0.917 -0.290 -1.039
H -258.1 -13.7 28.5 2.041 0.946 -1.863

C#C/C=C\C=C/OC(F)(F)F

Energy above the relaxed shape: 235 zJ

16
positions, forces
C -332.4 -222.2 58.0 -2.949 -1.088 -1.407
C -241.0 -166.6 114.8 -5.437 -3.196 -3.191
C -130.4 -120.3 172.5 4.050 0.652 6.032
C -32.0 -55.9 116.1 1.557 2.881 -7.612
C -33.8 -20.1 -37.8 -4.243 -4.879 11.233
C 48.8 54.5 -93.1 9.110 7.079 -8.373
O 168.8 105.9 -25.7 -4.513 -2.302 -0.217
C 246.9 182.4 -99.6 4.813 -5.199 0.487
F 302.2 109.5 -205.5 -0.753 1.235 1.604
F 191.8 282.9 -151.5 -1.718 4.089 -1.398
F 349.0 214.5 -17.7 -0.755 0.737 -1.366
H -422.0 -268.8 7.4 2.830 1.482 1.602
H -108.3 -139.2 278.6 -1.205 -0.135 -0.458
H 49.1 -18.2 170.7 1.577 0.303 1.051
H -122.4 -49.3 -81.7 -2.191 -1.051 -2.189
H 49.3 79.4 -208.4 -0.171 -0.609 4.200

C[Si](C)(C)/C=C\C=N/CF

Energy above the relaxed shape: 317 zJ

24
positions, forces
C 292.4 -130.7 -38.0 -0.023 0.007 -0.030
Si 117.1 -70.4 -60.2 0.012 -0.058 -0.003
C 6.7 -216.0 -99.6 0.033 0.005 0.031
C 112.5 54.4 -199.2 0.050 -0.031 0.000
C 68.4 9.0 103.1 0.060 0.011 0.037
C -47.0 68.7 139.0 -0.141 0.262 -0.347
C -159.7 78.3 45.5 1.214 -1.481 -1.126
N -275.1 131.4 57.4 3.605 1.131 -2.185
C -299.6 214.6 160.3 -11.266 -7.424 5.298
F -243.2 210.3 281.8 3.660 1.243 1.034
H 359.1 -48.9 -10.5 0.011 0.009 -0.001
H 298.5 -206.5 40.2 -0.003 -0.007 0.026
H 330.3 -175.1 -130.2 -0.004 0.005 0.009
H -96.4 -186.0 -117.8 -0.037 0.001 -0.005
H 6.4 -287.6 -17.2 0.002 0.009 -0.014
H 42.7 -267.7 -188.7 0.006 0.005 -0.005
H 12.3 93.1 -217.0 -0.036 0.018 -0.005
H 177.5 139.2 -177.0 -0.007 0.011 -0.002
H 147.7 8.8 -291.9 -0.010 0.008 0.013
H 145.1 7.7 180.2 -0.005 -0.014 -0.002
H -59.0 111.0 237.4 0.056 -0.034 0.076
H -142.0 31.9 -51.3 -0.165 -0.563 0.239
H -352.4 300.2 140.3 -0.229 4.122 -1.109
H -415.7 146.0 203.6 3.217 2.764 -1.931